## Computed conformers of c1ccc(CCCc2c[nH]cn2)nc1 (isolated molecules, atoms numbered as in the SMILES, hydrogens last, from a machine-learned potential, ±0.1 kcal/mol)

conformer: shape | ΔE (kcal/mol)
- 1: C3-C4-C5-C6 101°; C4-C5-C6-C7 -67°; C5-C6-C7-C8 -66°; C6-C7-C8-C9 -96° | 0.00
- 2: C3-C4-C5-C6 78°; C4-C5-C6-C7 65°; C5-C6-C7-C8 66°; C6-C7-C8-C9 -102° | 0.29
- 3: C3-C4-C5-C6 -119°; C4-C5-C6-C7 59°; C5-C6-C7-C8 58°; C6-C7-C8-C9 -123° | 0.33
- 4: C3-C4-C5-C6 -57°; C4-C5-C6-C7 -60°; C5-C6-C7-C8 79°; C6-C7-C8-C9 -117° | 0.70
- 5: C3-C4-C5-C6 -84°; C4-C5-C6-C7 -178°; C5-C6-C7-C8 -60°; C6-C7-C8-C9 125° | 0.84